# Calculated reaction enthalpies from bond strengths (gas phase, 298.15 K, bond dissociation enthalpies in kcal/mol, ±0.4 kcal/mol)

NCC=NN + methane (C) → CCC=NN + ammonia (N)
Broken: C-N in NCC=NN 69.2, C-H in methane (C) 104.7
Formed: C-C in CCC=NN 73.0, N-H in ammonia (N) 107.2
ΔH = 173.9 - 180.2 = -6.3 kcal/mol

NCC(=O)OCO + ammonia (N) → hydroxylamine (NO) + COC(=O)CN
Broken: O-C in NCC(=O)OCO 100.7, N-H in ammonia (N) 107.2
Formed: O-N in hydroxylamine (NO) 63.6, C-H in COC(=O)CN 99.5
ΔH = 207.9 - 163.1 = 44.8 kcal/mol